## Bond dissociation enthalpy by substituent, computed (gas phase, 298.15 K, machine-learned potential, ±0.5 kcal/mol)

{"substituent": "isopropyl", "molecule": "CC(C)CNCC(C)(C)C", "product": "CC(C)C[N]CC(C)(C)C + [H]", "bond_dissociation_enthalpy_kcal_per_mol": 92.2}
{"substituent": "ethyl", "molecule": "CCCNCC(C)(C)C", "product": "CCC[N]CC(C)(C)C + [H]", "bond_dissociation_enthalpy_kcal_per_mol": 92.6}
{"substituent": "cyclopropyl", "molecule": "CC(C)(C)CNCC1CC1", "product": "CC(C)(C)C[N]CC1CC1 + [H]", "bond_dissociation_enthalpy_kcal_per_mol": 93.2}
{"substituent": "dimethylamino", "molecule": "CN(C)CNCC(C)(C)C", "product": "CN(C)C[N]CC(C)(C)C + [H]", "bond_dissociation_enthalpy_kcal_per_mol": 93.5}
{"substituent": "carboxy", "molecule": "CC(C)(C)CNCC(=O)O", "product": "CC(C)(C)C[N]CC(=O)O + [H]", "bond_dissociation_enthalpy_kcal_per_mol": 94.2}
{"substituent": "formyl", "molecule": "CC(C)(C)CNCC=O", "product": "CC(C)(C)C[N]CC=O + [H]", "bond_dissociation_enthalpy_kcal_per_mol": 94.2}
{"substituent": "ethynyl", "molecule": "C#CCNCC(C)(C)C", "product": "C#CC[N]CC(C)(C)C + [H]", "bond_dissociation_enthalpy_kcal_per_mol": 95.3}
{"substituent": "acetamido", "molecule": "CC(=O)NCNCC(C)(C)C", "product": "CC(=O)NC[N]CC(C)(C)C + [H]", "bond_dissociation_enthalpy_kcal_per_mol": 95.5}